Calculated bonds broken and formed (isolated molecules, 298.15 K, bond dissociation enthalpies in kcal/mol, machine-learned potential, ±0.5 kcal/mol)

C=CC=NN + N (ammonia) -> NC=CC=NN + [H][H] (hydrogen): ΔH 8.2 kcal/mol
  broken: C-H in C=CC=NN 111.8, N-H in N (ammonia) 107.2
  formed: C-N in NC=CC=NN 106.7, H-H in [H][H] (hydrogen) 104.1

CCCC(=O)NO + S (hydrogen sulfide) -> O=C(CS)NO + CC (ethane): ΔH 5.0 kcal/mol
  broken: C-C in CCCC(=O)NO 85.4, S-H in S (hydrogen sulfide) 90.9
  formed: C-S in O=C(CS)NO 70.3, C-H in CC (ethane) 101.0

CC(=O)c1cccs1 (2-acetylthiophene) + Cl (hydrogen chloride) -> CC(=O)Cl (acetyl chloride) + c1ccsc1 (thiophene): ΔH 5.0 kcal/mol
  broken: C-C in CC(=O)c1cccs1 (2-acetylthiophene) 104.1, Cl-H in Cl (hydrogen chloride) 103.0
  formed: C-Cl in CC(=O)Cl (acetyl chloride) 84.2, C-H in c1ccsc1 (thiophene) 117.9

NC(=O)c1coc(S)n1 + OO (hydrogen peroxide) -> NO (hydroxylamine) + O=C(O)c1coc(S)n1: ΔH -20.0 kcal/mol
  broken: N-C in NC(=O)c1coc(S)n1 103.2, O-O in OO (hydrogen peroxide) 50.1
  formed: N-O in NO (hydroxylamine) 63.6, C-O in O=C(O)c1coc(S)n1 109.7

C=CC(Cl)N=C=O + C (methane) -> C=CC(C)N=C=O + Cl (hydrogen chloride): ΔH -5.9 kcal/mol
  broken: C-Cl in C=CC(Cl)N=C=O 63.8, C-H in C (methane) 104.7
  formed: C-C in C=CC(C)N=C=O 71.4, Cl-H in Cl (hydrogen chloride) 103.0